Computed reaction enthalpies from bond strengths (isolated molecules, 298.15 K, bond dissociation enthalpies in kcal/mol, from a machine-learned potential, ±0.5 kcal/mol)

C=CC(CO)OC=N + hydrogen ([H][H]) -> C=CC(C)OC=N + water (O); broken C-O in C=CC(CO)OC=N 96.8, H-H in hydrogen ([H][H]) 104.1; formed C-H in C=CC(C)OC=N 103.0, O-H in water (O) 118.6; ΔH 200.9 - 221.6 = -20.7 kcal/mol